Computed vibrations (isolated molecules, harmonic)

**Cc1nccnc1[C@H](C)[C@H]1CC[C@@H](F)[C@H](B(O)O)C1, C13H20BFN2O2**

Frequencies (harmonic, cm-1): 17, 36, 43, 62, 85, 99, 148, 157, 172, 192, 203, 236, 240, 260, 294, 328, 346, 357, 389, 402, 440, 460, 471, 490, 498, 524, 565, 573, 584, 611, 641, 658, 689, 765, 786, 799, 837, 859, 874, 887, 892, 942, 963, 978, 984, 997, 1016, 1026, 1043, 1049, 1061, 1077, 1084, 1094, 1112, 1123, 1139, 1150, 1155, 1170, 1199, 1229, 1247, 1267, 1278, 1292, 1298, 1316, 1337, 1346, 1362, 1373, 1382, 1388, 1392, 1400, 1409, 1409, 1427, 1434, 1443, 1475, 1489, 1496, 1499, 1502, 1504, 1507, 1518, 1587, 1612, 2995, 3022, 3024, 3034, 3039, 3043, 3044, 3047, 3081, 3088, 3096, 3099, 3111, 3113, 3127, 3153, 3175, 3193, 3826, 3851
Zero-point energy: 865.6 kJ/mol
Entropy at 298.15 K (vibrations below 60 cm^-1 counted as 60): 570.5 J/(mol K)
Rotational constants (GHz): 0.588, 0.257, 0.206

**Cc1nccnc1[C@H](C)[C@@H]1CC[C@H](F)[C@H](B(O)O)C1, C13H20BFN2O2**

Frequencies (harmonic, cm-1): 18, 38, 46, 69, 96, 102, 131, 148, 173, 190, 205, 219, 236, 244, 266, 297, 310, 317, 382, 390, 430, 446, 477, 489, 533, 566, 575, 585, 601, 650, 671, 695, 708, 730, 787, 806, 824, 863, 873, 881, 906, 938, 942, 972, 985, 997, 1005, 1015, 1039, 1058, 1064, 1072, 1083, 1092, 1095, 1112, 1121, 1153, 1174, 1185, 1200, 1205, 1245, 1271, 1282, 1290, 1309, 1314, 1342, 1352, 1364, 1376, 1381, 1394, 1398, 1407, 1408, 1416, 1420, 1442, 1449, 1476, 1480, 1487, 1496, 1498, 1502, 1504, 1517, 1587, 1611, 2982, 3014, 3024, 3032, 3039, 3046, 3058, 3062, 3064, 3073, 3088, 3109, 3110, 3114, 3140, 3154, 3174, 3192, 3819, 3848
Zero-point energy: 865.1 kJ/mol
Entropy at 298.15 K (vibrations below 60 cm^-1 counted as 60): 573.0 J/(mol K)
Rotational constants (GHz): 0.532, 0.251, 0.228

**Cc1nccnc1[C@](C=O)(/C=C/C1CCCCCC1)c1cnno1, C18H22N4O2**

Frequencies (harmonic, cm-1): 11, 32, 36, 49, 65, 69, 76, 82, 88, 134, 167, 175, 186, 189, 209, 231, 266, 282, 298, 312, 320, 324, 338, 356, 398, 423, 450, 471, 480, 508, 530, 554, 580, 606, 626, 653, 684, 690, 743, 772, 793, 806, 811, 834, 845, 851, 867, 873, 874, 915, 948, 972, 977, 988, 989, 995, 1001, 1004, 1034, 1037, 1039, 1057, 1066, 1091, 1098, 1103, 1106, 1127, 1140, 1159, 1177, 1199, 1199, 1228, 1232, 1248, 1256, 1262, 1284, 1299, 1314, 1318, 1333, 1346, 1351, 1363, 1370, 1383, 1396, 1398, 1402, 1404, 1408, 1412, 1429, 1437, 1476, 1487, 1491, 1492, 1494, 1498, 1502, 1508, 1509, 1588, 1605, 1612, 1704, 1778, 2949, 3013, 3015, 3015, 3022, 3024, 3025, 3035, 3047, 3061, 3065, 3067, 3072, 3074, 3076, 3123, 3132, 3158, 3180, 3190, 3198, 3324
Zero-point energy: 998.4 kJ/mol
Entropy at 298.15 K (vibrations below 60 cm^-1 counted as 60): 653.0 J/(mol K)
Rotational constants (GHz): 0.417, 0.136, 0.125

**Cc1nccnc1CCc1ccncc1, C12H13N3**

Frequencies (harmonic, cm-1): 35, 47, 54, 105, 116, 148, 179, 269, 310, 349, 372, 386, 429, 471, 500, 528, 558, 589, 615, 678, 725, 760, 784, 795, 824, 867, 883, 889, 947, 971, 981, 986, 998, 1004, 1008, 1021, 1063, 1091, 1094, 1107, 1137, 1190, 1201, 1231, 1240, 1250, 1274, 1280, 1291, 1351, 1369, 1377, 1410, 1445, 1446, 1474, 1490, 1496, 1500, 1503, 1531, 1588, 1608, 1614, 1648, 3041, 3053, 3063, 3104, 3107, 3120, 3155, 3167, 3170, 3176, 3184, 3188, 3194
Zero-point energy: 605.3 kJ/mol
Entropy at 298.15 K (vibrations below 60 cm^-1 counted as 60): 470.6 J/(mol K)
Rotational constants (GHz): 1.096, 0.449, 0.411

**Cc1nccnc1/N=C(/NN)[C@]1(B(O)O)CCNc2cnccc21, C14H18BN7O2**

Frequencies (harmonic, cm-1): 24, 38, 52, 69, 76, 87, 118, 126, 136, 139, 154, 169, 188, 221, 230, 262, 291, 307, 312, 322, 349, 356, 401, 409, 430, 453, 468, 482, 501, 525, 526, 544, 556, 577, 587, 594, 617, 636, 639, 668, 689, 702, 727, 768, 787, 815, 840, 849, 859, 869, 899, 921, 932, 942, 966, 971, 979, 997, 1007, 1023, 1050, 1060, 1061, 1080, 1097, 1120, 1130, 1172, 1185, 1200, 1218, 1221, 1251, 1259, 1276, 1296, 1315, 1322, 1325, 1327, 1339, 1376, 1383, 1394, 1403, 1415, 1425, 1430, 1473, 1484, 1487, 1495, 1507, 1519, 1524, 1534, 1582, 1609, 1616, 1637, 1675, 1697, 2983, 3043, 3083, 3094, 3108, 3137, 3153, 3155, 3174, 3180, 3189, 3200, 3471, 3542, 3587, 3600, 3825, 3848
Zero-point energy: 882.4 kJ/mol
Entropy at 298.15 K (vibrations below 60 cm^-1 counted as 60): 630.0 J/(mol K)
Rotational constants (GHz): 0.451, 0.193, 0.183

**Cc1nccnc1NN, C5H8N4**

Frequencies (harmonic, cm-1): 123, 146, 185, 193, 227, 312, 329, 463, 495, 519, 578, 587, 641, 787, 814, 854, 902, 973, 993, 1001, 1058, 1104, 1146, 1224, 1246, 1299, 1344, 1369, 1411, 1424, 1483, 1493, 1497, 1515, 1607, 1627, 1712, 3026, 3089, 3155, 3186, 3207, 3464, 3544, 3619
Zero-point energy: 364.7 kJ/mol
Entropy at 298.15 K (vibrations below 60 cm^-1 counted as 60): 371.1 J/(mol K)
Rotational constants (GHz): 2.581, 1.617, 1.007